**Reaction enthalpies from bond strengths, computed (gas phase, 298.15 K, bond dissociation enthalpies in kJ/mol, ±2 kJ/mol)**

Oc1cnc(C2CC2)cn1 + O (water) → Oc1cnc(O)cn1 + C1CC1 (cyclopropane); broken C-C in Oc1cnc(C2CC2)cn1 470.9, O-H in O (water) 496.4; formed C-O in Oc1cnc(O)cn1 475.9, C-H in C1CC1 (cyclopropane) 454.7; ΔH 967.3 - 930.6 = 36.7 kJ/mol